**Conformers (calculated, isolated molecules, atoms numbered as in the SMILES, hydrogens last, from a machine-learned potential, ±0.1 kcal/mol)**

CC(C)(C)/C=C\[C@H](O)c1ccc(C#N)cc1

conformer	shape	relative energy (kcal/mol)
1	C1-C2-C5-C6 -64°; C5-C6-C7-O8 -113°; C6-C7-O8-H29 49°; C6-C7-C9-C10 -58°	0.00
2	C1-C2-C5-C6 -66°; C5-C6-C7-O8 -110°; C6-C7-O8-H29 48°; C6-C7-C9-C10 118°	0.01
3	C1-C2-C5-C6 -116°; C5-C6-C7-O8 -125°; C6-C7-O8-H29 51°; C6-C7-C9-C10 -63°	0.61
4	C1-C2-C5-C6 -59°; C5-C6-C7-O8 -117°; C6-C7-O8-H29 -53°; C6-C7-C9-C10 -32°	1.12

C=CC/C(O)=C\C(C)=O

conformer	shape	relative energy (kcal/mol)
1	C1-C2-C3-C4 107°; C2-C3-C4-O5 -46°; C3-C4-O5-H15 11°; C4-C6-C7-C8 -178°	0.00
2	C1-C2-C3-C4 116°; C2-C3-C4-O5 82°; C3-C4-O5-H15 -176°; C4-C6-C7-C8 -176°	0.93
3	C1-C2-C3-C4 -16°; C2-C3-C4-O5 -58°; C3-C4-O5-H15 13°; C4-C6-C7-C8 -176°	1.29
4	C1-C2-C3-C4 115°; C2-C3-C4-O5 84°; C3-C4-O5-H15 5°; C4-C6-C7-C8 -178°	2.15

C#CC[C@](O)(C#N)c1ccc([N+](=O)[O-])cc1

conformer	shape	relative energy (kcal/mol)
1	C2-C3-C4-O5 55°; C3-C4-O5-H20 -50°; C3-C4-C8-C9 -96°; C10-C11-N12-O13 -1°	0.00
2	C2-C3-C4-O5 179°; C3-C4-O5-H20 -180°; C3-C4-C8-C9 -78°; C10-C11-N12-O13 0°	0.79
3	C2-C3-C4-O5 179°; C3-C4-O5-H20 -64°; C3-C4-C8-C9 -86°; C10-C11-N12-O13 0°	1.92
4	C2-C3-C4-O5 175°; C3-C4-O5-H20 -67°; C3-C4-C8-C9 -1°; C10-C11-N12-O13 0°	3.84

N#CC[C@H](F)Cl

conformer	shape	relative energy (kcal/mol)
1	C2-C3-C4-F5 -64°	0.00
2	C2-C3-C4-F5 -174°	0.08